# Computed proton affinities of FC(F)(F)OCN=C=S (isolated molecules, 298.15 K, ±2 kJ/mol)

ion formed           atom  proton affinity (kJ/mol)
FC(F)(F)OC[NH+]=C=S  N     778
FC(F)(F)OCN=C=[SH+]  S     754